**Bonds broken and formed, calculated (isolated molecules, 298.15 K, bond dissociation enthalpies in kJ/mol, machine-learned potential, ±2 kJ/mol)**

NC(=O)c1cccc(C(N)=O)n1 + Br -> NBr + NC(=O)c1cccc(C=O)n1
Broken: N-C in NC(=O)c1cccc(C(N)=O)n1 432.9, Br-H in Br 364.7
Formed: N-Br in NBr 217.8, C-H in NC(=O)c1cccc(C=O)n1 389.4
ΔH = 797.6 - 607.2 = 190.4 kJ/mol